Geometry, calculated (gas phase, Å, at the energy minimum)

17
C6H6F3NO
F -1.317 2.200 0.433
H 1.472 1.843 2.938
H 1.413 -0.945 -0.462
H 1.320 -2.339 -2.345
C -0.329 -1.183 -1.704
N 0.749 1.587 2.291
F -2.222 0.456 -0.435
F -1.922 0.561 1.688
H -0.069 2.159 2.221
C -1.365 0.852 0.502
C 1.049 0.606 1.406
C 0.000 0.249 0.379
C 0.385 -0.618 -0.574
O 2.117 0.023 1.433
H -0.217 -2.488 -3.362
C 0.291 -2.051 -2.516
H -1.354 -0.911 -1.893

Structure: C=C/C=C(/C(N)=O)C(F)(F)F